Calculated heats of reaction (isolated molecules, 298.15 K, ±3 kJ/mol)

| reaction | reaction enthalpy (kJ/mol) | ΔG (kJ/mol) |
| --- | --- | --- |
| C#CC(CC)C(=O)O + NCF -> C#CC(CC)C(=O)NCF + O (water) | -19 | -13 |
| C#CCC(=O)NCF + CCC (propane) -> C#CC(CC)C(=O)NCF + C (methane) | -19 | -10 |
| C#CC(C(=O)NCF)C(C)Cl + Cl (hydrogen chloride) -> C#CC(CC)C(=O)NCF + ClCl (chlorine) | 125 | 121 |
| C#CC(C)C(=O)NCF + CC (ethane) -> C#CC(CC)C(=O)NCF + C (methane) | -32 | -29 |
| CSCNS(=O)(=O)c1cccc(C2CC2)c1[N+](=O)[O-] + O (water) -> CSCNS(=O)(=O)c1cccc(C2CC2)c1 + O[N+](=O)[O-] (nitric acid) | 101 | 93 |
| CSCNS(=O)(=O)c1ccc(Cl)c(C2CC2)c1 + Cl (hydrogen chloride) -> CSCNS(=O)(=O)c1cccc(C2CC2)c1 + ClCl (chlorine) | 120 | 117 |
| CSCNS(=O)(=O)c1ccc([N+](=O)[O-])c(C2CC2)c1 + O (water) -> CSCNS(=O)(=O)c1cccc(C2CC2)c1 + O[N+](=O)[O-] (nitric acid) | 108 | 101 |
| CS(=O)CNS(=O)(=O)c1cccc(C2CC2)c1 + O (water) -> CSCNS(=O)(=O)c1cccc(C2CC2)c1 + OO (hydrogen peroxide) | 218 | 210 |
| C=CCCC(=NO)c1ccc(C)c(Cl)c1 + Cl (hydrogen chloride) -> C=CCCC(=NO)c1ccc(C)cc1 + ClCl (chlorine) | 126 | 120 |
| C=CCCC(=NO)c1ccc(C)cc1[N+](=O)[O-] + O (water) -> C=CCCC(=NO)c1ccc(C)cc1 + O[N+](=O)[O-] (nitric acid) | 111 | 103 |
| Cc1ccc(C(CCC(C)O)=NO)cc1 -> C=CCCC(=NO)c1ccc(C)cc1 + O (water) | 56 | 4 |
| C=C (ethylene) + CCCC(=NO)c1ccc(C)cc1 -> C=CCCC(=NO)c1ccc(C)cc1 + C (methane) | -21 | -17 |
| CC(=O)OC1(Cl)CC(N(C)C)CO1 + Cl (hydrogen chloride) -> CC(=O)OC1CC(N(C)C)CO1 + ClCl (chlorine) | 122 | 118 |
| CC (ethane) + CN(C)C1COC(OC=O)C1 -> CC(=O)OC1CC(N(C)C)CO1 + C (methane) | -42 | -40 |
| CC(=O)O (acetic acid) + CN(C)C1COC(O)C1 -> CC(=O)OC1CC(N(C)C)CO1 + O (water) | -3 | 3 |
| CC(=O)OC1CC(N(C)C)C(Cl)O1 + Cl (hydrogen chloride) -> CC(=O)OC1CC(N(C)C)CO1 + ClCl (chlorine) | 133 | 128 |